Conformers (calculated, isolated molecules, atoms numbered as in the SMILES, hydrogens last, machine-learned potential, ±0.4 kJ/mol)

Cl[C@H]1NCC[C@@H]2CC[C@H]21

conformer	shape	energy above the lowest (kJ/mol)
1	Cl1 on C2 axial; C7 on C6 equatorial; C8 on C9 equatorial	0.00
2	differs in other angles	10.53
3	differs in other angles	16.34

Cl[C@H]1NCC[C@@H]2CC[C@@H]21

conformer	shape	energy above the lowest (kJ/mol)
1	differs in other angles	0.00
2	differs in other angles	10.81
3	differs in other angles	23.92
4	differs in other angles	24.54

Cl[C@H]1NNC[C@@H]1[C@@H](CCc1cccnn1)Cc1ccccc1

conformer	shape	energy above the lowest (kJ/mol)
1	C5-C6-C7-C8 59°; C6-C7-C8-C9 -161°; C7-C8-C9-C10 64°; C8-C9-C10-C11 77°; C6-C7-C16-C17 84°	0.00
2	C5-C6-C7-C8 -41°; C6-C7-C8-C9 -169°; C7-C8-C9-C10 56°; C8-C9-C10-C11 73°; C6-C7-C16-C17 -58°	9.52
3	C5-C6-C7-C8 59°; C6-C7-C8-C9 53°; C7-C8-C9-C10 61°; C8-C9-C10-C11 -117°; C6-C7-C16-C17 86°	10.14
4	C5-C6-C7-C8 -51°; C6-C7-C8-C9 -138°; C7-C8-C9-C10 -174°; C8-C9-C10-C11 106°; C6-C7-C16-C17 178°	11.40
5	C5-C6-C7-C8 66°; C6-C7-C8-C9 -82°; C7-C8-C9-C10 -60°; C8-C9-C10-C11 160°; C6-C7-C16-C17 91°	13.53